**Isomers, calculated (gas phase, 298.15 K)**

C20H32N2O2 (±0.3 kcal/mol):

isomer: relative enthalpy (kcal/mol)
CC(C)(C)[C@H](O)Cc1ccc(NN)cc1C[C@]12CCC[C@H]1CCO2: 0.0
CC(C)(C)[C@H](O)Cc1ccc(NN)cc1C[C@]12CCC[C@@H]1CCO2: 14.6
CC(C)(C)[C@H](O)Cc1ccc(NN)cc1C[C@@]12CCC[C@H]1CCO2: 17.2
CC(C)(C)[C@H](O)Cc1ccc(NN)cc1C[C@@]12CCC[C@@H]1CCO2: 0.9

C12H12N2O (±0.2 kcal/mol):

NC(=O)[C@@H]1C=C[C@H](c2ccncc2)C=C1: 0.0
NC(=O)[C@@H]1C=C[C@@H](c2ccncc2)C=C1: 0.5

C11H19N5OS (±0.8 kcal/mol):

CS[C@]1(C)C[C@@]1(/N=C/c1ncn[nH]1)[C@H](N)CCO: 36.0
Oc1nc(CN[C@H]2CN[C@@H]3NCCC[C@H]3C2)ns1: 0.0
c1[nH]nnc1O[C@H]1CCC[C@H]2NCSC[C@@H]2NC1: 42.7

C5H4N4O2 (±0.5 kcal/mol):

[N-]=[N+]=NC(=O)c1ccc(N)o1: 38.1
N#Cn1cncc1NC(=O)O: 0.0
C=Cc1cnnc([N+](=O)[O-])n1: 105.6

C3H4ClN (±0.2 kcal/mol):

ClC[C@H]1C=N1: 42.5
[C-]#[N+]CCCl: 22.7
N#CCCCl: 0.0
C[C@H](Cl)C#N: 2.4
NC#CCCl: 38.5
C=C/C=N/Cl: 36.4
NCC#CCl: 46.0
N=C/C=C/Cl: 17.6

C5H6BrNO2 (±0.4 kcal/mol):

C=C/C=N/OC(=O)CBr: 59.6
CC#C[C@H](Br)C[N+](=O)[O-]: 109.2
N#CC[C@H](Br)CC(=O)O: 0.0
COC(=O)[C@H](Br)CC#N: 14.5
C#CC[C@H](Br)C[N+](=O)[O-]: 110.4

C6H15N3 (±0.4 kcal/mol):

CN[C@H]1CCCNCN1: 0.0
CN[C@H]1CNCCCN1: 4.3

C14H22N6O (±0.3 kcal/mol):

NN[C@]1(N/C=N/O)CCCC[C@H](/N=N/c2ccccc2)C1: 0.6
NN[C@]1(N/C=N/O)CCCC[C@@H](/N=N\c2ccccc2)C1: 9.8
NN[C@]1(N/C=N/O)CCCC[C@@H](/N=N/c2ccccc2)C1: 0.0